## Bond strengths (calculated, isolated molecules, 298.15 K, some bonds left out, ±0.7 kcal/mol)

### CNc1occ(CC(=O)n2cncn2)c1N(C)C

{"bond": "C-N", "radicals_formed": "[CH3] + CN(C)c1c(CC(=O)n2cncn2)coc1[NH]", "bond_dissociation_enthalpy_kcal_per_mol": 55.5}
{"bond": "C-N", "radicals_formed": "C[NH] + CN(C)c1[c]occ1CC(=O)n1cncn1", "bond_dissociation_enthalpy_kcal_per_mol": 105.8}
{"bond": "C-C", "radicals_formed": "CNc1oc[c]c1N(C)C + [CH2]C(=O)n1cncn1", "bond_dissociation_enthalpy_kcal_per_mol": 103.4}
{"bond": "C-C", "radicals_formed": "[CH2]c1coc(NC)c1N(C)C + O=[C]n1cncn1", "bond_dissociation_enthalpy_kcal_per_mol": 82.4}
{"bond": "C-N", "radicals_formed": "CNc1occ(C[C]=O)c1N(C)C + C1=NC=N[N]1", "bond_dissociation_enthalpy_kcal_per_mol": 97.7}
{"bond": "C-N", "radicals_formed": "CNc1[c]c(CC(=O)n2cncn2)co1 + C[N]C", "bond_dissociation_enthalpy_kcal_per_mol": 98.8}
{"bond": "C-N", "radicals_formed": "C[N]c1c(CC(=O)n2cncn2)coc1NC + [CH3]", "bond_dissociation_enthalpy_kcal_per_mol": 61.5}
{"bond": "C-H", "radicals_formed": "[CH2]Nc1occ(CC(=O)n2cncn2)c1N(C)C + [H]", "bond_dissociation_enthalpy_kcal_per_mol": 92.6}
{"bond": "N-H", "radicals_formed": "C[N]c1occ(CC(=O)n2cncn2)c1N(C)C + [H]", "bond_dissociation_enthalpy_kcal_per_mol": 73.0}
{"bond": "C-H", "radicals_formed": "CNc1o[c]c(CC(=O)n2cncn2)c1N(C)C + [H]", "bond_dissociation_enthalpy_kcal_per_mol": 117.9}
{"bond": "C-H", "radicals_formed": "CNc1occ([CH]C(=O)n2cncn2)c1N(C)C + [H]", "bond_dissociation_enthalpy_kcal_per_mol": 80.2}
{"bond": "C-H", "radicals_formed": "CNc1occ(CC(=O)n2[c]ncn2)c1N(C)C + [H]", "bond_dissociation_enthalpy_kcal_per_mol": 119.5}
{"bond": "C-H", "radicals_formed": "CNc1occ(CC(=O)n2cn[c]n2)c1N(C)C + [H]", "bond_dissociation_enthalpy_kcal_per_mol": 118.5}
{"bond": "C-H", "radicals_formed": "[CH2]N(C)c1c(CC(=O)n2cncn2)coc1NC + [H]", "bond_dissociation_enthalpy_kcal_per_mol": 90.5}

### CNc1occ2c(C#CC3CCCN3)c(CNC=NO)ccc12

{"bond": "C-N", "radicals_formed": "[CH3] + [NH]c1occ2c(C#CC3CCCN3)c(CNC=NO)ccc12", "bond_dissociation_enthalpy_kcal_per_mol": 49.0}
{"bond": "C-N", "radicals_formed": "C[NH] + ON=CNCc1ccc2[c]occ2c1C#CC1CCCN1", "bond_dissociation_enthalpy_kcal_per_mol": 108.0}
{"bond": "C-C", "radicals_formed": "CNc1occ2[c]c(CNC=NO)ccc12 + [C]#CC1CCCN1", "bond_dissociation_enthalpy_kcal_per_mol": 142.2}
{"bond": "C-C", "radicals_formed": "[C]#Cc1c(CNC=NO)ccc2c(NC)occ12 + [CH]1CCCN1", "bond_dissociation_enthalpy_kcal_per_mol": 103.7}
{"bond": "C-C", "radicals_formed": "CNc1occ2c(C#CC3CCCN3)[c]ccc12 + [CH2]NC=NO", "bond_dissociation_enthalpy_kcal_per_mol": 97.7}
{"bond": "C-N", "radicals_formed": "[CH2]c1ccc2c(NC)occ2c1C#CC1CCCN1 + [NH]C=NO", "bond_dissociation_enthalpy_kcal_per_mol": 56.0}
{"bond": "C-N", "radicals_formed": "CNc1occ2c(C#CC3CCCN3)c(C[NH])ccc12 + [CH]=NO", "bond_dissociation_enthalpy_kcal_per_mol": 101.1}
{"bond": "N-O", "radicals_formed": "CNc1occ2c(C#CC3CCCN3)c(CNC=[N])ccc12 + [OH]", "bond_dissociation_enthalpy_kcal_per_mol": 64.9}
{"bond": "C-H", "radicals_formed": "[CH2]Nc1occ2c(C#CC3CCCN3)c(CNC=NO)ccc12 + [H]", "bond_dissociation_enthalpy_kcal_per_mol": 91.7}
{"bond": "N-H", "radicals_formed": "C[N]c1occ2c(C#CC3CCCN3)c(CNC=NO)ccc12 + [H]", "bond_dissociation_enthalpy_kcal_per_mol": 68.7}
{"bond": "C-H", "radicals_formed": "CNc1o[c]c2c(C#CC3CCCN3)c(CNC=NO)ccc12 + [H]", "bond_dissociation_enthalpy_kcal_per_mol": 110.9}
{"bond": "C-H", "radicals_formed": "CNc1occ2c(C#C[C]3CCCN3)c(CNC=NO)ccc12 + [H]", "bond_dissociation_enthalpy_kcal_per_mol": 78.6}
{"bond": "C-H", "radicals_formed": "CNc1occ2c(C#CC3[CH]CCN3)c(CNC=NO)ccc12 + [H]", "bond_dissociation_enthalpy_kcal_per_mol": 98.4}
{"bond": "C-H", "radicals_formed": "CNc1occ2c(C#CC3C[CH]CN3)c(CNC=NO)ccc12 + [H]", "bond_dissociation_enthalpy_kcal_per_mol": 97.3}
{"bond": "C-H", "radicals_formed": "CNc1occ2c(C#CC3CC[CH]N3)c(CNC=NO)ccc12 + [H]", "bond_dissociation_enthalpy_kcal_per_mol": 92.0}
{"bond": "N-H", "radicals_formed": "CNc1occ2c(C#CC3CCC[N]3)c(CNC=NO)ccc12 + [H]", "bond_dissociation_enthalpy_kcal_per_mol": 94.6}
{"bond": "C-H", "radicals_formed": "CNc1occ2c(C#CC3CCCN3)c([CH]NC=NO)ccc12 + [H]", "bond_dissociation_enthalpy_kcal_per_mol": 82.4}
{"bond": "N-H", "radicals_formed": "CNc1occ2c(C#CC3CCCN3)c(C[N]C=NO)ccc12 + [H]", "bond_dissociation_enthalpy_kcal_per_mol": 92.6}
{"bond": "C-H", "radicals_formed": "CNc1occ2c(C#CC3CCCN3)c(CN[C]=NO)ccc12 + [H]", "bond_dissociation_enthalpy_kcal_per_mol": 107.1}
{"bond": "O-H", "radicals_formed": "CNc1occ2c(C#CC3CCCN3)c(CNC=N[O])ccc12 + [H]", "bond_dissociation_enthalpy_kcal_per_mol": 87.8}
{"bond": "C-H", "radicals_formed": "CNc1occ2c(C#CC3CCCN3)c(CNC=NO)[c]cc12 + [H]", "bond_dissociation_enthalpy_kcal_per_mol": 113.0}
{"bond": "C-H", "radicals_formed": "CNc1occ2c(C#CC3CCCN3)c(CNC=NO)c[c]c12 + [H]", "bond_dissociation_enthalpy_kcal_per_mol": 111.8}

### CNc1onnc1F

{"bond": "C-N", "radicals_formed": "[CH3] + [NH]c1onnc1F", "bond_dissociation_enthalpy_kcal_per_mol": 68.3}
{"bond": "C-F", "radicals_formed": "CNc1[c]nno1 + [F]", "bond_dissociation_enthalpy_kcal_per_mol": 126.5}
{"bond": "C-H", "radicals_formed": "[CH2]Nc1onnc1F + [H]", "bond_dissociation_enthalpy_kcal_per_mol": 93.2}
{"bond": "N-H", "radicals_formed": "C[N]c1onnc1F + [H]", "bond_dissociation_enthalpy_kcal_per_mol": 84.1}

### COB(Nc1nc(C(N)=O)c(F)n1C(=O)F)O[Si](C)(C)C

{"bond": "C-O", "radicals_formed": "[CH3] + C[Si](C)(C)OB([O])Nc1nc(C(N)=O)c(F)n1C(=O)F", "bond_dissociation_enthalpy_kcal_per_mol": 90.0}
{"bond": "B-O", "radicals_formed": "C[O] + C[Si](C)(C)O[B]Nc1nc(C(N)=O)c(F)n1C(=O)F", "bond_dissociation_enthalpy_kcal_per_mol": 136.6}
{"bond": "B-N", "radicals_formed": "CO[B]O[Si](C)(C)C + [NH]c1nc(C(N)=O)c(F)n1C(=O)F", "bond_dissociation_enthalpy_kcal_per_mol": 112.2}
{"bond": "C-N", "radicals_formed": "COB([NH])O[Si](C)(C)C + NC(=O)c1n[c]n(C(=O)F)c1F", "bond_dissociation_enthalpy_kcal_per_mol": 122.6}
{"bond": "C-C", "radicals_formed": "COB(Nc1n[c]c(F)n1C(=O)F)O[Si](C)(C)C + N[C]=O", "bond_dissociation_enthalpy_kcal_per_mol": 110.3}
{"bond": "C-N", "radicals_formed": "COB(Nc1nc([C]=O)c(F)n1C(=O)F)O[Si](C)(C)C + [NH2]", "bond_dissociation_enthalpy_kcal_per_mol": 104.0}
{"bond": "C-F", "radicals_formed": "COB(Nc1nc(C(N)=O)[c]n1C(=O)F)O[Si](C)(C)C + [F]", "bond_dissociation_enthalpy_kcal_per_mol": 125.1}
{"bond": "C-N", "radicals_formed": "COB(NC1=NC(C(N)=O)=C(F)[N]1)O[Si](C)(C)C + O=[C]F", "bond_dissociation_enthalpy_kcal_per_mol": 67.5}
{"bond": "C-F", "radicals_formed": "COB(Nc1nc(C(N)=O)c(F)n1[C]=O)O[Si](C)(C)C + [F]", "bond_dissociation_enthalpy_kcal_per_mol": 119.1}
{"bond": "O-Si", "radicals_formed": "COB([O])Nc1nc(C(N)=O)c(F)n1C(=O)F + C[Si](C)C", "bond_dissociation_enthalpy_kcal_per_mol": 136.3}
{"bond": "C-Si", "radicals_formed": "COB(Nc1nc(C(N)=O)c(F)n1C(=O)F)O[Si](C)C + [CH3]", "bond_dissociation_enthalpy_kcal_per_mol": 95.7}
{"bond": "C-H", "radicals_formed": "[CH2]OB(Nc1nc(C(N)=O)c(F)n1C(=O)F)O[Si](C)(C)C + [H]", "bond_dissociation_enthalpy_kcal_per_mol": 97.6}
{"bond": "N-H", "radicals_formed": "COB([N]c1nc(C(N)=O)c(F)n1C(=O)F)O[Si](C)(C)C + [H]", "bond_dissociation_enthalpy_kcal_per_mol": 93.5}
{"bond": "N-H", "radicals_formed": "COB(Nc1nc(C([NH])=O)c(F)n1C(=O)F)O[Si](C)(C)C + [H]", "bond_dissociation_enthalpy_kcal_per_mol": 116.8}
{"bond": "C-H", "radicals_formed": "[CH2][Si](C)(C)OB(Nc1nc(C(N)=O)c(F)n1C(=O)F)OC + [H]", "bond_dissociation_enthalpy_kcal_per_mol": 101.8}

### COB(O)C(=C[Si](C)(C)CBr)c1nnn(C(=NO)SC)n1

{"bond": "C-O", "radicals_formed": "[CH3] + CSC(=NO)n1nnc(C(=C[Si](C)(C)CBr)B([O])O)n1", "bond_dissociation_enthalpy_kcal_per_mol": 93.0}
{"bond": "B-O", "radicals_formed": "C[O] + CSC(=NO)n1nnc(C([B]O)=C[Si](C)(C)CBr)n1", "bond_dissociation_enthalpy_kcal_per_mol": 138.7}
{"bond": "B-O", "radicals_formed": "CO[B]C(=C[Si](C)(C)CBr)c1nnn(C(=NO)SC)n1 + [OH]", "bond_dissociation_enthalpy_kcal_per_mol": 152.2}
{"bond": "C-B", "radicals_formed": "CO[B]O + CSC(=NO)n1nnc([C]=C[Si](C)(C)CBr)n1", "bond_dissociation_enthalpy_kcal_per_mol": 114.1}
{"bond": "C-Si", "radicals_formed": "[CH]=C(B(O)OC)c1nnn(C(=NO)SC)n1 + C[Si](C)CBr", "bond_dissociation_enthalpy_kcal_per_mol": 100.0}
{"bond": "C-Si", "radicals_formed": "COB(O)C(=C[Si](C)CBr)c1nnn(C(=NO)SC)n1 + [CH3]", "bond_dissociation_enthalpy_kcal_per_mol": 94.1}
{"bond": "C-Si", "radicals_formed": "COB(O)C(=C[Si](C)C)c1nnn(C(=NO)SC)n1 + [CH2]Br", "bond_dissociation_enthalpy_kcal_per_mol": 88.5}
{"bond": "C-Br", "radicals_formed": "[CH2][Si](C)(C)C=C(B(O)OC)c1nnn(C(=NO)SC)n1 + [Br]", "bond_dissociation_enthalpy_kcal_per_mol": 70.1}
{"bond": "C-C", "radicals_formed": "COB(O)[C]=C[Si](C)(C)CBr + CSC(=NO)n1n[c]nn1", "bond_dissociation_enthalpy_kcal_per_mol": 118.9}
{"bond": "C-N", "radicals_formed": "COB(O)C(=C[Si](C)(C)CBr)C1=N[N]N=N1 + CS[C]=NO", "bond_dissociation_enthalpy_kcal_per_mol": 88.1}
{"bond": "N-O", "radicals_formed": "COB(O)C(=C[Si](C)(C)CBr)c1nnn(C(=[N])SC)n1 + [OH]", "bond_dissociation_enthalpy_kcal_per_mol": 63.7}
{"bond": "C-S", "radicals_formed": "COB(O)C(=C[Si](C)(C)CBr)c1nnn([C]=NO)n1 + C[S]", "bond_dissociation_enthalpy_kcal_per_mol": 84.0}
{"bond": "C-S", "radicals_formed": "COB(O)C(=C[Si](C)(C)CBr)c1nnn(C([S])=NO)n1 + [CH3]", "bond_dissociation_enthalpy_kcal_per_mol": 71.1}
{"bond": "C-H", "radicals_formed": "[CH2]OB(O)C(=C[Si](C)(C)CBr)c1nnn(C(=NO)SC)n1 + [H]", "bond_dissociation_enthalpy_kcal_per_mol": 97.5}
{"bond": "O-H", "radicals_formed": "COB([O])C(=C[Si](C)(C)CBr)c1nnn(C(=NO)SC)n1 + [H]", "bond_dissociation_enthalpy_kcal_per_mol": 119.0}
{"bond": "C-H", "radicals_formed": "COB(O)C(=[C][Si](C)(C)CBr)c1nnn(C(=NO)SC)n1 + [H]", "bond_dissociation_enthalpy_kcal_per_mol": 100.8}
{"bond": "C-H", "radicals_formed": "[CH2][Si](C)(C=C(B(O)OC)c1nnn(C(=NO)SC)n1)CBr + [H]", "bond_dissociation_enthalpy_kcal_per_mol": 101.5}
{"bond": "C-H", "radicals_formed": "COB(O)C(=C[Si](C)(C)[CH]Br)c1nnn(C(=NO)SC)n1 + [H]", "bond_dissociation_enthalpy_kcal_per_mol": 97.3}
{"bond": "O-H", "radicals_formed": "COB(O)C(=C[Si](C)(C)CBr)c1nnn(C(=N[O])SC)n1 + [H]", "bond_dissociation_enthalpy_kcal_per_mol": 87.2}
{"bond": "C-H", "radicals_formed": "[CH2]SC(=NO)n1nnc(C(=C[Si](C)(C)CBr)B(O)OC)n1 + [H]", "bond_dissociation_enthalpy_kcal_per_mol": 96.7}

### COB(O)C(C(=O)c1ncc(Cl)nn1)c1ccncn1

{"bond": "C-O", "radicals_formed": "[CH3] + [O]B(O)C(C(=O)c1ncc(Cl)nn1)c1ccncn1", "bond_dissociation_enthalpy_kcal_per_mol": 93.0}
{"bond": "B-O", "radicals_formed": "C[O] + O=C(c1ncc(Cl)nn1)C([B]O)c1ccncn1", "bond_dissociation_enthalpy_kcal_per_mol": 139.8}
{"bond": "B-O", "radicals_formed": "CO[B]C(C(=O)c1ncc(Cl)nn1)c1ccncn1 + [OH]", "bond_dissociation_enthalpy_kcal_per_mol": 155.9}
{"bond": "C-B", "radicals_formed": "CO[B]O + O=C([CH]c1ccncn1)c1ncc(Cl)nn1", "bond_dissociation_enthalpy_kcal_per_mol": 96.4}
{"bond": "C-C", "radicals_formed": "COB(O)[CH]c1ccncn1 + O=[C]c1ncc(Cl)nn1", "bond_dissociation_enthalpy_kcal_per_mol": 74.0}
{"bond": "C-C", "radicals_formed": "COB(O)C([C]=O)c1ccncn1 + Clc1cn[c]nn1", "bond_dissociation_enthalpy_kcal_per_mol": 95.1}
{"bond": "C-Cl", "radicals_formed": "COB(O)C(C(=O)c1nc[c]nn1)c1ccncn1 + [Cl]", "bond_dissociation_enthalpy_kcal_per_mol": 92.6}
{"bond": "C-C", "radicals_formed": "COB(O)[CH]C(=O)c1ncc(Cl)nn1 + [c]1ccncn1", "bond_dissociation_enthalpy_kcal_per_mol": 91.8}
{"bond": "O-H", "radicals_formed": "COB([O])C(C(=O)c1ncc(Cl)nn1)c1ccncn1 + [H]", "bond_dissociation_enthalpy_kcal_per_mol": 119.0}
{"bond": "C-H", "radicals_formed": "COB(O)[C](C(=O)c1ncc(Cl)nn1)c1ccncn1 + [H]", "bond_dissociation_enthalpy_kcal_per_mol": 86.1}
{"bond": "C-H", "radicals_formed": "COB(O)C(C(=O)c1n[c]c(Cl)nn1)c1ccncn1 + [H]", "bond_dissociation_enthalpy_kcal_per_mol": 106.4}
{"bond": "C-H", "radicals_formed": "COB(O)C(C(=O)c1ncc(Cl)nn1)c1[c]cncn1 + [H]", "bond_dissociation_enthalpy_kcal_per_mol": 114.3}
{"bond": "C-H", "radicals_formed": "COB(O)C(C(=O)c1ncc(Cl)nn1)c1c[c]ncn1 + [H]", "bond_dissociation_enthalpy_kcal_per_mol": 107.5}
{"bond": "C-H", "radicals_formed": "COB(O)C(C(=O)c1ncc(Cl)nn1)c1ccn[c]n1 + [H]", "bond_dissociation_enthalpy_kcal_per_mol": 109.1}